Molecules relaxed and distorted, computed positions (Å). Atoms in the order of the SMILES, hydrogens last

## OC[C@H]1CC[C@H]1c1ccccc1

Relaxed:
atom x y z
O1 0.425 -1.910 -1.470
C2 1.349 -1.607 -0.440
C3 0.706 -1.515 0.928
C4 1.716 -1.106 2.023
C5 1.236 0.355 1.884
C6 -0.048 -0.171 1.206
C7 -0.698 0.559 0.068
C8 -0.019 1.497 -0.711
C9 -0.636 2.102 -1.803
C10 -1.945 1.778 -2.137
C11 -2.638 0.850 -1.365
C12 -2.020 0.252 -0.274
H13 -0.188 -1.172 -1.541
H14 2.073 -2.421 -0.440
H15 1.896 -0.684 -0.667
H16 0.124 -2.419 1.104
H17 2.767 -1.306 1.816
H18 1.459 -1.531 2.992
H19 1.107 0.941 2.791
H20 1.869 0.912 1.198
H21 -0.801 -0.362 1.973
H22 1.000 1.765 -0.468
H23 -0.090 2.826 -2.393
H24 -2.422 2.245 -2.985
H25 -3.658 0.594 -1.612
H26 -2.562 -0.471 0.321

44.3 kcal/mol higher:
atom x y z
O1 0.459 -1.927 -1.494
C2 1.374 -1.558 -0.499
C3 0.691 -1.489 0.915
C4 1.693 -1.135 1.982
C5 1.196 0.290 1.889
C6 -0.082 -0.151 1.237
C7 -0.730 0.494 0.054
C8 -0.033 1.485 -0.725
C9 -0.626 2.086 -1.809
C10 -1.865 1.846 -2.222
C11 -2.672 0.818 -1.350
C12 -2.039 0.270 -0.312
H13 -0.210 -1.134 -1.530
H14 2.058 -2.397 -0.403
H15 1.900 -0.740 -0.673
H16 0.188 -2.360 1.085
H17 2.779 -1.271 1.831
H18 1.501 -1.526 2.962
H19 1.109 0.935 2.764
H20 1.897 0.988 1.237
H21 -0.849 -0.306 1.976
H22 1.006 1.808 -0.438
H23 -0.100 2.831 -2.402
H24 -2.462 2.250 -2.975
H25 -3.632 0.526 -1.628
H26 -2.580 -0.397 0.226

## CN(/C=C\CC(=O)O)CC(N)=O

18.1 kcal/mol higher:
atom x y z
C1 -0.186 -1.788 0.065
N2 0.915 -0.821 0.390
C3 1.396 0.091 -0.422
C4 0.996 0.558 -1.638
C5 -0.346 0.303 -2.324
C6 -1.433 1.141 -1.714
O7 -1.795 1.093 -0.535
O8 -1.928 2.040 -2.598
C9 1.283 -0.814 1.836
C10 0.358 -0.031 2.759
N11 -0.676 0.659 2.157
O12 0.566 -0.073 3.963
H13 -1.136 -1.304 -0.078
H14 0.183 -2.244 -0.962
H15 -0.194 -2.557 0.775
H16 2.339 0.497 -0.054
H17 1.602 1.253 -2.112
H18 -0.681 -0.712 -2.231
H19 -0.285 0.480 -3.370
H20 -2.573 2.586 -2.076
H21 1.351 -1.819 2.207
H22 2.265 -0.300 1.898
H23 -0.841 0.660 1.243
H24 -1.292 1.215 2.806

Relaxed:
atom x y z
C1 -0.119 -1.784 0.029
N2 0.911 -0.851 0.422
C3 1.407 0.102 -0.432
C4 0.965 0.539 -1.628
C5 -0.352 0.278 -2.308
C6 -1.415 1.161 -1.707
O7 -1.797 1.098 -0.563
O8 -1.910 2.058 -2.575
C9 1.284 -0.798 1.811
C10 0.350 -0.041 2.754
N11 -0.663 0.637 2.179
O12 0.553 -0.074 3.956
H13 -1.109 -1.326 -0.058
H14 0.146 -2.245 -0.922
H15 -0.174 -2.569 0.780
H16 2.326 0.545 -0.063
H17 1.600 1.268 -2.111
H18 -0.701 -0.745 -2.188
H19 -0.277 0.485 -3.372
H20 -2.564 2.579 -2.091
H21 1.376 -1.806 2.216
H22 2.263 -0.326 1.905
H23 -0.819 0.665 1.184
H24 -1.281 1.146 2.783

## COC(=O)c1cc([SiH3])[nH]n1

Relaxed:
atom x y z
C1 2.681 2.409 1.609
O2 1.441 1.936 1.071
C3 1.474 0.666 0.664
O4 2.450 -0.043 0.728
C5 0.185 0.201 0.119
C6 -0.070 -1.089 -0.381
C7 -1.393 -1.074 -0.779
Si8 -2.492 -2.368 -1.531
N9 -1.822 0.192 -0.493
N10 -0.895 0.981 0.046
H11 2.976 1.806 2.464
H12 3.462 2.360 0.854
H13 2.496 3.434 1.904
H14 0.629 -1.904 -0.435
H15 -1.939 -2.829 -2.815
H16 -3.808 -1.735 -1.752
H17 -2.639 -3.515 -0.620
H18 -2.739 0.570 -0.653

5.4 kcal/mol higher:
atom x y z
C1 2.669 2.408 1.622
O2 1.411 1.923 1.073
C3 1.438 0.655 0.714
O4 2.431 -0.053 0.734
C5 0.174 0.188 0.129
C6 -0.088 -1.071 -0.380
C7 -1.394 -1.047 -0.749
Si8 -2.515 -2.368 -1.507
N9 -1.841 0.211 -0.495
N10 -0.890 0.976 0.049
H11 2.957 1.809 2.455
H12 3.450 2.337 0.875
H13 2.490 3.421 1.889
H14 0.648 -1.936 -0.421
H15 -1.956 -2.838 -2.833
H16 -3.800 -1.711 -1.699
H17 -2.643 -3.507 -0.586
H18 -2.731 0.560 -0.649

## C(=C(/C1CCC1)C1CC1)/c1ccncc1

64.2 kcal/mol higher:
atom x y z
C1 1.088 -0.594 0.215
C2 0.713 0.342 -0.556
C3 -0.660 0.936 -0.614
C4 -1.722 0.835 0.626
C5 -2.207 2.261 0.205
C6 -0.833 2.483 -0.574
C7 1.749 1.138 -1.430
C8 2.872 0.526 -1.920
C9 1.790 0.619 -2.821
C10 0.278 -1.498 1.107
C11 0.637 -1.793 2.397
C12 -0.214 -2.782 3.083
N13 -1.293 -3.280 2.580
C14 -1.598 -3.082 1.382
C15 -0.890 -2.021 0.540
H16 2.260 -0.859 0.274
H17 -1.158 0.550 -1.584
H18 -1.222 0.884 1.563
H19 -2.439 0.016 0.561
H20 -2.456 2.971 0.850
H21 -3.068 2.259 -0.534
H22 -0.102 2.911 0.125
H23 -0.902 3.025 -1.580
H24 1.690 2.183 -1.292
H25 3.877 1.107 -1.943
H26 3.123 -0.538 -1.549
H27 1.260 -0.225 -3.097
H28 1.904 1.413 -3.573
H29 1.514 -1.436 2.830
H30 0.019 -3.019 4.148
H31 -2.492 -3.426 1.021
H32 -1.230 -1.903 -0.463

Relaxed:
atom x y z
C1 1.095 -0.606 0.275
C2 0.688 0.392 -0.525
C3 -0.712 0.923 -0.629
C4 -1.725 0.858 0.543
C5 -2.208 2.268 0.146
C6 -0.869 2.469 -0.588
C7 1.653 1.102 -1.408
C8 2.936 0.479 -1.868
C9 1.799 0.636 -2.839
C10 0.253 -1.502 1.082
C11 0.607 -1.833 2.391
C12 -0.191 -2.708 3.114
N13 -1.292 -3.288 2.628
C14 -1.615 -2.989 1.368
C15 -0.888 -2.117 0.567
H16 2.159 -0.800 0.338
H17 -1.181 0.555 -1.548
H18 -1.202 0.871 1.499
H19 -2.454 0.054 0.551
H20 -2.457 2.963 0.943
H21 -3.040 2.216 -0.556
H22 -0.126 2.906 0.079
H23 -0.866 3.010 -1.533
H24 1.674 2.178 -1.287
H25 3.792 1.126 -1.982
H26 3.165 -0.523 -1.539
H27 1.263 -0.261 -3.114
H28 1.879 1.383 -3.614
H29 1.490 -1.402 2.846
H30 0.065 -2.959 4.136
H31 -2.499 -3.475 0.977
H32 -1.197 -1.931 -0.453

## CC(C)CN(C)C(=O)CC1CC1

Relaxed:
atom x y z
C1 2.350 2.740 1.359
C2 1.119 1.843 1.378
C3 -0.157 2.654 1.210
C4 1.252 0.791 0.278
N5 0.155 -0.161 0.253
C6 0.061 -1.088 1.365
C7 -0.793 -0.062 -0.722
O8 -0.709 0.753 -1.633
C9 -1.961 -1.027 -0.660
C10 -1.704 -2.319 -1.416
C11 -1.098 -2.287 -2.787
C12 -0.318 -2.863 -1.636
H13 2.422 3.262 0.403
H14 2.297 3.491 2.146
H15 3.265 2.165 1.499
H16 1.084 1.329 2.345
H17 -1.042 2.018 1.224
H18 -0.256 3.388 2.011
H19 -0.150 3.182 0.257
H20 1.276 1.277 -0.695
H21 2.184 0.236 0.412
H22 -0.325 -2.049 1.039
H23 -0.566 -0.706 2.173
H24 1.063 -1.246 1.761
H25 -2.798 -0.505 -1.120
H26 -2.232 -1.250 0.371
H27 -2.475 -3.061 -1.263
H28 -0.789 -1.321 -3.158
H29 -1.489 -2.968 -3.527
H30 -0.185 -3.934 -1.595
H31 0.518 -2.285 -1.272

139.7 kcal/mol higher:
atom x y z
C1 2.179 2.747 1.381
C2 1.069 1.862 1.398
C3 -0.148 2.550 1.313
C4 1.238 0.712 0.254
N5 0.152 -0.193 0.335
C6 0.063 -1.104 1.461
C7 -0.724 -0.083 -0.734
O8 -0.771 0.731 -1.556
C9 -2.062 -0.935 -0.700
C10 -1.756 -2.353 -1.376
C11 -1.135 -2.235 -2.830
C12 -0.228 -2.780 -1.557
H13 2.424 3.276 0.411
H14 2.253 3.483 2.276
H15 3.300 2.208 1.497
H16 0.990 1.343 2.307
H17 -0.993 2.154 1.072
H18 -0.375 3.300 2.002
H19 -0.109 3.223 0.328
H20 1.201 1.374 -0.751
H21 2.149 0.172 0.529
H22 -0.286 -1.939 0.964
H23 -0.620 -0.627 2.154
H24 1.005 -1.259 1.682
H25 -2.825 -0.544 -1.105
H26 -2.325 -1.217 0.377
H27 -2.415 -2.942 -1.318
H28 -0.807 -1.268 -3.104
H29 -1.494 -2.931 -3.555
H30 -0.273 -3.814 -1.588
H31 0.563 -2.427 -1.102

## CC(=O)NC(=S)COC(F)(F)F

184.2 kcal/mol higher:
atom x y z
C1 1.639 2.159 0.589
C2 0.930 1.810 -0.459
O3 0.556 2.411 -1.351
N4 0.441 0.552 -0.378
C5 0.765 -0.409 0.506
S6 1.344 -0.771 1.752
C7 -0.125 -1.846 0.147
O8 -0.952 -1.744 -0.951
C9 -2.260 -1.409 -0.621
F10 -2.656 -2.659 -0.123
F11 -2.533 -0.450 0.061
F12 -2.862 -1.423 -1.710
H13 1.146 2.469 1.815
H14 2.081 3.441 0.518
H15 2.455 1.833 0.633
H16 -0.064 0.244 -1.279
H17 -0.600 -2.257 0.906
H18 0.628 -2.513 -0.294

Relaxed:
atom x y z
C1 1.703 2.374 0.748
C2 0.942 1.834 -0.417
O3 0.666 2.480 -1.398
N4 0.490 0.494 -0.402
C5 0.607 -0.515 0.493
S6 1.415 -0.567 1.913
C7 -0.075 -1.796 0.037
O8 -0.995 -1.605 -1.047
C9 -2.284 -1.474 -0.678
F10 -2.765 -2.590 -0.131
F11 -2.452 -0.498 0.219
F12 -2.992 -1.190 -1.751
H13 1.135 2.251 1.668
H14 1.898 3.422 0.549
H15 2.632 1.824 0.884
H16 -0.052 0.284 -1.232
H17 -0.563 -2.258 0.890
H18 0.687 -2.473 -0.340